**Vibrations, calculated (gas phase, harmonic)**

C=C(C)C[C@](N)(O)C(=O)O, C6H11NO3

Vibrational wavenumbers, cm⁻¹: 55, 76, 123, 140, 177, 230, 279, 306, 333, 350, 380, 421, 439, 464, 540, 580, 602, 710, 768, 780, 806, 862, 906, 917, 927, 987, 1019, 1044, 1074, 1124, 1145, 1216, 1261, 1295, 1316, 1351, 1395, 1422, 1444, 1460, 1480, 1495, 1501, 1668, 1703, 1839, 3033, 3039, 3094, 3098, 3132, 3146, 3237, 3503, 3588, 3617, 3750
Zero-point energy: 4.751 eV
Entropy at 298.15 K (vibrations below 60 cm^-1 counted as 60): 424.3 J/(mol K)
Rotational constants (GHz): 1.777, 1.142, 0.964

C=C(C)C[C@](N)(O)C(C)=O, C7H13NO2

Vibrational wavenumbers, cm⁻¹: 40, 67, 95, 105, 151, 189, 218, 274, 310, 331, 389, 409, 420, 447, 477, 513, 530, 604, 640, 705, 800, 833, 872, 919, 924, 948, 988, 1006, 1038, 1042, 1075, 1112, 1162, 1243, 1274, 1292, 1322, 1339, 1401, 1415, 1446, 1451, 1470, 1475, 1482, 1488, 1508, 1665, 1697, 1762, 3036, 3050, 3060, 3107, 3110, 3137, 3138, 3140, 3173, 3230, 3495, 3581, 3686
Zero-point energy: 5.350 eV
Entropy at 298.15 K (vibrations below 60 cm^-1 counted as 60): 441.9 J/(mol K)
Rotational constants (GHz): 2.286, 0.881, 0.774

C=C(C)C[C@](N)(O)C=O, C6H11NO2

Vibrational wavenumbers, cm⁻¹: 46, 72, 108, 177, 192, 286, 304, 331, 348, 398, 408, 443, 449, 492, 545, 685, 768, 828, 843, 853, 922, 935, 948, 1008, 1010, 1038, 1076, 1136, 1207, 1271, 1289, 1314, 1338, 1375, 1418, 1451, 1456, 1477, 1488, 1507, 1660, 1698, 1776, 3001, 3038, 3046, 3101, 3108, 3136, 3141, 3231, 3501, 3592, 3706
Zero-point energy: 4.586 eV
Entropy at 298.15 K (vibrations below 60 cm^-1 counted as 60): 410.7 J/(mol K)
Rotational constants (GHz): 3.063, 1.031, 0.944

C=C(C)C[C@](N)(O)CC#N, C7H12N2O

Vibrational wavenumbers, cm⁻¹: 54, 77, 106, 144, 183, 196, 265, 297, 331, 375, 383, 400, 426, 445, 447, 490, 563, 641, 719, 821, 849, 885, 908, 925, 939, 960, 1004, 1033, 1057, 1063, 1088, 1134, 1191, 1278, 1307, 1327, 1342, 1377, 1408, 1412, 1451, 1473, 1481, 1492, 1510, 1647, 1694, 2297, 3035, 3045, 3072, 3100, 3106, 3126, 3134, 3140, 3230, 3490, 3583, 3758
Zero-point energy: 5.066 eV
Entropy at 298.15 K (vibrations below 60 cm^-1 counted as 60): 430.9 J/(mol K)
Rotational constants (GHz): 2.153, 0.858, 0.763

C=C(C)C[C@](N)(O)CCl, C6H12ClNO

Vibrational wavenumbers, cm⁻¹: 50, 83, 129, 144, 190, 240, 267, 306, 350, 399, 406, 427, 446, 469, 494, 634, 728, 759, 827, 850, 857, 917, 922, 929, 981, 1011, 1034, 1074, 1098, 1173, 1219, 1251, 1287, 1310, 1319, 1366, 1414, 1436, 1452, 1472, 1478, 1489, 1508, 1650, 1700, 3035, 3050, 3105, 3106, 3110, 3136, 3141, 3179, 3231, 3508, 3598, 3785
Zero-point energy: 4.868 eV
Entropy at 298.15 K (vibrations below 60 cm^-1 counted as 60): 420.3 J/(mol K)
Rotational constants (GHz): 3.194, 0.695, 0.652

C=C(C)C[C@](N)(O)c1ccc(C#N)cc1, C12H14N2O

Vibrational wavenumbers, cm⁻¹: 35, 53, 64, 112, 128, 155, 183, 206, 225, 269, 300, 318, 344, 394, 407, 428, 435, 450, 490, 498, 514, 555, 558, 616, 650, 654, 737, 763, 802, 852, 861, 864, 890, 905, 929, 973, 984, 998, 1007, 1039, 1042, 1069, 1099, 1118, 1135, 1180, 1201, 1221, 1228, 1290, 1316, 1332, 1342, 1380, 1390, 1417, 1432, 1450, 1478, 1490, 1502, 1542, 1610, 1657, 1667, 1692, 2280, 3035, 3048, 3101, 3107, 3130, 3137, 3198, 3203, 3212, 3222, 3227, 3495, 3582, 3745
Zero-point energy: 6.487 eV
Entropy at 298.15 K (vibrations below 60 cm^-1 counted as 60): 499.3 J/(mol K)
Rotational constants (GHz): 1.129, 0.360, 0.324